Conformers, computed (gas phase, atoms numbered as in the SMILES, hydrogens last, ±0.4 kJ/mol)

N#CCNC(=O)OCC1CC1

conformer	shape	energy above the lowest (kJ/mol)
1	C2-C3-N4-C5 -86°; C3-N4-C5-O6 -14°; N4-C5-O7-C8 -178°; C5-O7-C8-C9 93°; O7-C8-C9-C10 -154°	0.0
2	C2-C3-N4-C5 -88°; C3-N4-C5-O6 -13°; N4-C5-O7-C8 174°; C5-O7-C8-C9 -92°; O7-C8-C9-C10 85°	0.3
3	C2-C3-N4-C5 -90°; C3-N4-C5-O6 -14°; N4-C5-O7-C8 176°; C5-O7-C8-C9 -79°; O7-C8-C9-C10 -145°	1.1
4	C2-C3-N4-C5 87°; C3-N4-C5-O6 14°; N4-C5-O7-C8 -179°; C5-O7-C8-C9 180°; O7-C8-C9-C10 -152°	2.3

CSc1cccc(C(C)(C)C)c1

conformer	shape	energy above the lowest (kJ/mol)
1	C1-S2-C3-C4 -60°; C6-C7-C8-C9 -120°	0.0
2	C1-S2-C3-C4 -123°; C6-C7-C8-C9 2°	0.3

C=CCC[C@H](C=C)COC

conformer	shape	energy above the lowest (kJ/mol)
1	C1-C2-C3-C4 117°; C2-C3-C4-C5 172°; C3-C4-C5-C6 177°; C4-C5-C6-C7 114°; C4-C5-C8-O9 55°	0.0
2	C1-C2-C3-C4 -118°; C2-C3-C4-C5 -176°; C3-C4-C5-C6 -63°; C4-C5-C6-C7 119°; C4-C5-C8-O9 -173°	1.0
3	C1-C2-C3-C4 -112°; C2-C3-C4-C5 -60°; C3-C4-C5-C6 -60°; C4-C5-C6-C7 120°; C4-C5-C8-O9 -174°	2.0
4	C1-C2-C3-C4 -125°; C2-C3-C4-C5 59°; C3-C4-C5-C6 -179°; C4-C5-C6-C7 0°; C4-C5-C8-O9 55°	2.0
5	C1-C2-C3-C4 -118°; C2-C3-C4-C5 -173°; C3-C4-C5-C6 69°; C4-C5-C6-C7 -123°; C4-C5-C8-O9 -55°	2.1